Computed positions (bohr), a relaxed molecule. Atoms in no particular order

Positions:
C1 0.026 5.481 -2.627
C2 -1.115 4.598 -4.821
C3 1.259 3.776 -1.060
C4 1.085 -1.297 2.434
H5 1.717 -3.106 5.782
N6 2.538 -2.893 4.071
H7 -1.932 1.408 -7.171
C8 -3.384 -3.245 4.218
H9 0.459 0.402 3.421
H10 2.168 4.460 0.641
Cl11 -2.653 6.705 -6.795
C12 1.366 1.207 -1.648
H13 3.117 -2.362 -0.884
H14 -3.836 -1.386 4.977
H15 -5.113 -4.286 3.840
O16 -0.875 -5.464 0.526
S17 -1.804 -2.901 1.239
H18 -0.044 7.469 -2.175
H19 0.264 -1.610 -4.343
H20 -2.199 -4.326 5.506
C21 -1.035 2.055 -5.456
H22 2.694 -4.633 3.272
C23 0.207 0.377 -3.863
C24 2.658 -0.612 0.109
H25 4.426 0.182 0.806

Bonds of each atom but hydrogen, with their lengths:
C1: C2 2.626, C3 2.624, H18 2.040
C2: C1 2.626, Cl11 3.271, C21 2.622
C3: C1 2.624, H10 2.046, C12 2.638
C4: N6 2.709, H9 2.062, S17 3.514, C24 2.889
N6: C4 2.709, H5 1.910, H22 1.921
C8: H14 2.058, H15 2.053, S17 3.390, H20 2.057
Cl11: C2 3.271
C12: C3 2.638, C23 2.634, C24 2.840
O16: S17 2.818
S17: C4 3.514, C8 3.390, O16 2.818
C21: C2 2.622, H7 2.041, C23 2.626
C23: C12 2.634, H19 2.045, C21 2.626
C24: C4 2.889, C12 2.840, H13 2.064, H25 2.060

Double bond: O16=S17
Aromatic bonds: C1:C2, C1:C3, C2:C21, C3:C12, C12:C23, C21:C23

SMILES: C[S@](=O)[C@@H](N)Cc1ccc(Cl)cc1

Atoms in the order of the SMILES: C8, S17, O16, C4, N6, C24, C12, C23, C21, C2, Cl11, C1, C3